Enthalpies of isomers (calculated, gas phase, 298.15 K)

C6H5BrN2O (±0.02 eV):

isomer	ΔH relative to the lowest isomer listed (eV)
NC(=O)c1cccc(Br)n1	0.000
NC(=O)c1ccc(Br)cn1	0.070
NC(=O)c1cccnc1Br	0.320
C=Cc1nc(O)cnc1Br	1.270
CC(=O)c1ccc(Br)nn1	1.824
Brc1nccc([C@H]2CO2)n1	2.119

C9H13NO (±0.02 eV):

isomer	ΔH relative to the lowest isomer listed (eV)
CC(C)(C)c1ncccc1O	0.000
CC(C)c1ccc(CO)nc1	0.046
CC(C)c1cncc(CO)c1	0.221
COc1cnccc1C(C)C	0.505
C=C[C@H]1CC(=O)N(C2CC2)C1	1.161
C=C/C=C(/C(=C)C)C(=O)CN	1.656

C6H10N2S (±0.018 eV):

isomer	ΔH relative to the lowest isomer listed (eV)
CC(C)c1csc(N)n1	0.000
CC(C)c1cc(S)[nH]n1	0.702
Cc1csnc1N(C)C	0.746
N#CN1CCC(S)CC1	0.834
N#CC1CCN(S)CC1	0.938
C=CNC(=S)NC(=C)C	1.116
C=C[C@H](SC#N)N(C)C	1.869
C#CN1CCN(S)CC1	3.124

C10H19Cl (±0.009 eV):

isomer	ΔH relative to the lowest isomer listed (eV)
CC(C)[C@H]1CCCC[C@@H](Cl)C1	0.000
CC(C)[C@H]1CCCC[C@H](Cl)C1	0.016

C15H12ClN3OS (±0.013 eV):

isomer	ΔH relative to the lowest isomer listed (eV)
C=C/C(=C/c1ccccc1C(N)=O)c1nnc(Cl)cc1S	0.000
C=C/C(=C\c1ccccc1C(N)=O)c1nnc(Cl)cc1S	0.148

C15H15BrN2O2S (±0.013 eV):

isomer	ΔH relative to the lowest isomer listed (eV)
O=S(=O)(Nc1ccccc1)[C@H]1Cc2ccccc2[C@@H](Br)N1	0.000
O=S(=O)(Nc1ccccc1)[C@H]1Cc2ccccc2[C@H](Br)N1	0.005

C13H20N2O2S (±0.03 eV):

isomer	ΔH relative to the lowest isomer listed (eV)
NS(=O)(=O)c1cccc(CNC2CCCCC2)c1	0.000
O=S(=O)(N[C@H]1CCC[C@H]2CCC[C@@H]21)c1cc[nH]c1	0.012
CC(C)c1ccc(S(=O)(=O)N[C@H]2CCCN2)cc1	0.132
CN1[C@H](N)CC[C@@H]1[C@H](O)c1ccc(S)cc1CO	0.265
O=S(=O)(Nc1ccccc1)[C@H]1CCCCCCN1	0.402
CS(=O)(=O)c1ncccc1CCC1CCNCC1	0.472

C15H24N4O2 (±0.013 eV):

isomer	ΔH relative to the lowest isomer listed (eV)
CCOc1nnncc1[C@H](OC)[C@]12CCC[C@H]1CCCN2	0.000
CCOc1nnncc1[C@H](OC)[C@@]12CCC[C@@H]1CCCN2	0.011
CCOc1nnncc1[C@H](OC)[C@]12CCC[C@@H]1CCCN2	0.204
CCOc1nnncc1[C@H](OC)[C@@]12CCC[C@H]1CCCN2	0.269